**Bonds broken and formed (calculated, gas phase, 298.15 K, bond dissociation enthalpies in kcal/mol, from a machine-learned potential, ±0.4 kcal/mol)**

C#CCC(N)CCl + [H][H] -> Cl + C#CCC(C)N; broken Cl-C in C#CCC(N)CCl 85.6, H-H in [H][H] 104.1; formed Cl-H in Cl 103.0, C-H in C#CCC(C)N 102.3; ΔH 189.7 - 205.3 = -15.6 kcal/mol